Molecules in contact, computed (isolated molecules, best geometry found, against the relaxed molecules far apart, from a machine-learned potential, ±0.1 kcal/mol):

{"pair": "N#CC1=CCC1 with Cc1ccccc1", "energy_gained_on_contact_kcal_per_mol": 5.5, "closest_contact": "H···H 2.59 Å"}
{"pair": "C#CC1CC1 with C#C", "energy_gained_on_contact_kcal_per_mol": 2.7, "closest_contact": "C···H 2.60 Å"}
{"pair": "C#CCC(N)=O with CCl", "energy_gained_on_contact_kcal_per_mol": 5.9, "closest_contact": "O···H 2.25 Å"}